Calculated enthalpies of homolysis (gas phase, 298.15 K, machine-learned potential, ±2 kJ/mol)

**COC(CC(C)=O)=NCc1ccc(C#N)cc1**

| bond | radicals formed | enthalpy of homolysis (kJ/mol) |
| --- | --- | --- |
| C-N | COC(=[N])CC(C)=O + [CH2]c1ccc(C#N)cc1 | 289.7 |
| C-O | [CH3] (methyl radical) + CC(=O)CC([O])=NCc1ccc(C#N)cc1 | 309.2 |
| C-C | [CH2]C(=NCc1ccc(C#N)cc1)OC + C[C]=O (acetyl radical) | 323.6 |
| C-H | COC(CC(C)=O)=N[CH]c1ccc(C#N)cc1 + [H] (hydrogen atom) | 328.5 |
| C-C | COC(C[C]=O)=NCc1ccc(C#N)cc1 + [CH3] (methyl radical) | 364.3 |
| C-C | CO[C]=NCc1ccc(C#N)cc1 + [CH2]C(C)=O | 375.0 |
| C-C | [CH2]N=C(CC(C)=O)OC + N#Cc1cc[c]cc1 | 392.0 |
| C-H | COC([CH]C(C)=O)=NCc1ccc(C#N)cc1 + [H] (hydrogen atom) | 398.6 |
| C-H | [CH2]C(=O)CC(=NCc1ccc(C#N)cc1)OC + [H] (hydrogen atom) | 408.2 |
| C-O | C[O] (methoxy radical) + CC(=O)C[C]=NCc1ccc(C#N)cc1 | 413.7 |
| C-H | [CH2]OC(CC(C)=O)=NCc1ccc(C#N)cc1 + [H] (hydrogen atom) | 415.8 |
| C-H | COC(CC(C)=O)=NCc1[c]cc(C#N)cc1 + [H] (hydrogen atom) | 477.7 |
| C-H | COC(CC(C)=O)=NCc1c[c]c(C#N)cc1 + [H] (hydrogen atom) | 478.9 |
| C-C | COC(CC(C)=O)=NCc1cc[c]cc1 + [C]#N | 561.8 |

**COC(CC(C)C)=NCCC(=O)O**

| bond | radicals formed | enthalpy of homolysis (kJ/mol) |
| --- | --- | --- |
| C-O | [CH3] (methyl radical) + CC(C)CC([O])=NCCC(=O)O | 306.1 |
| C-C | [CH2]N=C(CC(C)C)OC + [CH2]C(=O)O | 323.2 |
| C-N | COC(=[N])CC(C)C + [CH2]CC(=O)O | 340.4 |
| C-C | [CH2]C(=NCCC(=O)O)OC + C[CH]C (isopropyl radical) | 345.3 |
| C-C | C[CH]CC(=NCCC(=O)O)OC + [CH3] (methyl radical) | 373.1 |
| C-H | COC(CC(C)C)=N[CH]CC(=O)O + [H] (hydrogen atom) | 373.5 |
| C-H | COC([CH]C(C)C)=NCCC(=O)O + [H] (hydrogen atom) | 394.5 |
| C-C | [CH2]CN=C(CC(C)C)OC + O=[C]O | 398.4 |
| C-H | COC(CC(C)C)=NC[CH]C(=O)O + [H] (hydrogen atom) | 401.4 |
| C-C | CO[C]=NCCC(=O)O + [CH2]C(C)C | 402.0 |
| C-H | COC(C[C](C)C)=NCCC(=O)O + [H] (hydrogen atom) | 405.6 |
| C-O | C[O] (methoxy radical) + CC(C)C[C]=NCCC(=O)O | 408.2 |
| C-H | [CH2]OC(CC(C)C)=NCCC(=O)O + [H] (hydrogen atom) | 418.2 |
| C-H | [CH2]C(C)CC(=NCCC(=O)O)OC + [H] (hydrogen atom) | 428.7 |
| C-O | COC(CC(C)C)=NCC[C]=O + [OH] (hydroxyl radical) | 462.8 |
| O-H | COC(CC(C)C)=NCCC([O])=O + [H] (hydrogen atom) | 470.0 |

**COC(CC(C)C)=NCc1ccc(C)cc1**

| bond | radicals formed | enthalpy of homolysis (kJ/mol) |
| --- | --- | --- |
| C-N | COC(=[N])CC(C)C + [CH2]c1ccc(C)cc1 | 280.0 |
| C-O | [CH3] (methyl radical) + Cc1ccc(CN=C([O])CC(C)C)cc1 | 300.2 |
| C-H | COC(CC(C)C)=N[CH]c1ccc(C)cc1 + [H] (hydrogen atom) | 322.9 |
| C-C | [CH2]C(=NCc1ccc(C)cc1)OC + C[CH]C (isopropyl radical) | 343.1 |
| C-C | C[CH]CC(=NCc1ccc(C)cc1)OC + [CH3] (methyl radical) | 373.1 |
| C-H | [CH2]c1ccc(CN=C(CC(C)C)OC)cc1 + [H] (hydrogen atom) | 373.3 |
| C-C | [CH2]N=C(CC(C)C)OC + Cc1cc[c]cc1 | 384.7 |
| C-H | COC([CH]C(C)C)=NCc1ccc(C)cc1 + [H] (hydrogen atom) | 388.0 |
| C-C | CO[C]=NCc1ccc(C)cc1 + [CH2]C(C)C | 397.0 |
| C-O | C[O] (methoxy radical) + Cc1ccc(CN=[C]CC(C)C)cc1 | 402.3 |
| C-H | COC(C[C](C)C)=NCc1ccc(C)cc1 + [H] (hydrogen atom) | 405.2 |
| C-H | [CH2]OC(CC(C)C)=NCc1ccc(C)cc1 + [H] (hydrogen atom) | 410.6 |
| C-H | [CH2]C(C)CC(=NCc1ccc(C)cc1)OC + [H] (hydrogen atom) | 424.7 |
| C-C | COC(CC(C)C)=NCc1cc[c]cc1 + [CH3] (methyl radical) | 431.8 |
| C-H | COC(CC(C)C)=NCc1[c]cc(C)cc1 + [H] (hydrogen atom) | 465.7 |
| C-H | COC(CC(C)C)=NCc1c[c]c(C)cc1 + [H] (hydrogen atom) | 466.2 |

**COC(CC(F)(F)F)=NCCC#N**

| bond | radicals formed | enthalpy of homolysis (kJ/mol) |
| --- | --- | --- |
| C-C | [CH2]N=C(CC(F)(F)F)OC + [CH2]C#N | 309.1 |
| C-O | [CH3] (methyl radical) + N#CCCN=C([O])CC(F)(F)F | 315.5 |
| C-N | COC(=[N])CC(F)(F)F + [CH2]CC#N | 351.7 |
| C-H | COC(CC(F)(F)F)=N[CH]CC#N + [H] (hydrogen atom) | 376.5 |
| C-C | [CH2]C(=NCCC#N)OC + F[C](F)F | 387.0 |
| C-H | COC(CC(F)(F)F)=NC[CH]C#N + [H] (hydrogen atom) | 396.8 |
| C-C | CO[C]=NCCC#N + [CH2]C(F)(F)F | 401.1 |
| C-O | C[O] (methoxy radical) + N#CCCN=[C]CC(F)(F)F | 409.3 |
| C-H | COC([CH]C(F)(F)F)=NCCC#N + [H] (hydrogen atom) | 414.9 |
| C-H | [CH2]OC(CC(F)(F)F)=NCCC#N + [H] (hydrogen atom) | 416.8 |
| C-C | [CH2]CN=C(CC(F)(F)F)OC + [C]#N | 513.8 |
| C-F | COC(C[C](F)F)=NCCC#N + [F] (fluorine atom) | 532.0 |